**Calculated tautomeric equilibria (gas phase, 298.15 K, machine-learned potential, ±0.5 kcal/mol)**

{"tautomer_a": "O=C1OC(=[N+]([O-])O)CC1C(F)(F)F", "tautomer_b": "O=C1OC([N+](=O)[O-])CC1C(F)(F)F", "delta_h_a_to_b_kcal_per_mol": -16.9, "delta_g_a_to_b_kcal_per_mol": -16.7}
{"tautomer_a": "[O-][N+](O)=C1CC(C(F)(F)F)=C(O)O1", "tautomer_b": "O=C1OC([N+](=O)[O-])CC1C(F)(F)F", "delta_h_a_to_b_kcal_per_mol": -34.6, "delta_g_a_to_b_kcal_per_mol": -34.3}
{"tautomer_a": "O=C1OC([NH+]([O-])O)=CC1C(F)(F)F", "tautomer_b": "O=C1OC([N+](=O)[O-])CC1C(F)(F)F", "delta_h_a_to_b_kcal_per_mol": -39.3, "delta_g_a_to_b_kcal_per_mol": -38.7}
{"tautomer_a": "O=[N+]([O-])C1CC(C(F)(F)F)=C(O)O1", "tautomer_b": "O=C1OC([N+](=O)[O-])CC1C(F)(F)F", "delta_h_a_to_b_kcal_per_mol": -19.8, "delta_g_a_to_b_kcal_per_mol": -19.8}
{"tautomer_a": "O=[N+]([O-])C1CC(Cl)=C(O)O1", "tautomer_b": "O=C1OC([N+](=O)[O-])CC1Cl", "delta_h_a_to_b_kcal_per_mol": -21.9, "delta_g_a_to_b_kcal_per_mol": -21.6}
{"tautomer_a": "O=C1OC(=[N+]([O-])O)CC1Cl", "tautomer_b": "O=C1OC([N+](=O)[O-])CC1Cl", "delta_h_a_to_b_kcal_per_mol": -16.7, "delta_g_a_to_b_kcal_per_mol": -16.4}
{"tautomer_a": "[O-][NH+](O)c1cc(Cl)c(O)o1", "tautomer_b": "O=C1OC([N+](=O)[O-])CC1Cl", "delta_h_a_to_b_kcal_per_mol": -47.6, "delta_g_a_to_b_kcal_per_mol": -46.8}
{"tautomer_a": "[O-][N+](O)=C1CC(Cl)=C(O)O1", "tautomer_b": "O=C1OC([N+](=O)[O-])CC1Cl", "delta_h_a_to_b_kcal_per_mol": -36.2, "delta_g_a_to_b_kcal_per_mol": -35.7}
{"tautomer_a": "O=C1CC(=[N+]([O-])O)OC1O", "tautomer_b": "O=C1OC([N+](=O)[O-])CC1O", "delta_h_a_to_b_kcal_per_mol": -27.9, "delta_g_a_to_b_kcal_per_mol": -27.1}
{"tautomer_a": "[O-][N+](O)=C1CC(O)=C(O)O1", "tautomer_b": "O=C1OC([N+](=O)[O-])CC1O", "delta_h_a_to_b_kcal_per_mol": -39.8, "delta_g_a_to_b_kcal_per_mol": -39.1}
{"tautomer_a": "O=C1OC(=[N+]([O-])O)CC1O", "tautomer_b": "O=C1OC([N+](=O)[O-])CC1O", "delta_h_a_to_b_kcal_per_mol": -16.8, "delta_g_a_to_b_kcal_per_mol": -16.3}
{"tautomer_a": "O=C1CC([N+](=O)[O-])OC1O", "tautomer_b": "O=C1OC([N+](=O)[O-])CC1O", "delta_h_a_to_b_kcal_per_mol": -11.2, "delta_g_a_to_b_kcal_per_mol": -11.4}